**Calculated reaction thermochemistry (gas phase, 298.15 K, machine-learned potential, ±0.6 kcal/mol)**

| reaction | heat of reaction (kcal/mol) |
| --- | --- |
| ClCN1C=CCC1 + chlorine (ClCl) = ClC(Cl)N1C=CCC1 + hydrogen chloride (Cl) | -26.0 |